**Reaction energies, computed (gas phase, 298.15 K, from a machine-learned potential, ±0.03 eV)**

reaction: type, reaction enthalpy (eV), ΔG (eV)
O=Cc1cocc1C=O + OO (hydrogen peroxide) → O=Cc1cocc1C(=O)O + O (water): oxidation of the C(=O)-H group with hydrogen peroxide, -3.853, -3.750
O=Cc1cocc1C=O + CO (methanol) → COC(O)c1cocc1C=O: addition of methanol to the carbonyl group, -0.543, 0.038
O=Cc1cocc1CO + CN (methylamine) → CN=Cc1cocc1CO + O (water): imine formation with methylamine, -0.292, -0.230
O=Cc1cocc1CO + C#N (hydrogen cyanide) → N#CC(O)c1cocc1CO: addition of hydrogen cyanide to the carbonyl group, -0.442, 0.034
O=Cc1cocc1Cl + ClCl (chlorine) → O=Cc1c(Cl)coc1Cl + Cl (hydrogen chloride): chlorination of the aromatic ring, -1.097, -1.075
O=Cc1cocc1Cl + O[N+](=O)[O-] (nitric acid) → O=Cc1coc([N+](=O)[O-])c1Cl + O (water): nitration of the aromatic ring with nitric acid, -0.899, -0.844
O=Cc1cocc1F + CN (methylamine) → CN=Cc1cocc1F + O (water): imine formation with methylamine, -0.265, -0.213
O=Cc1cocc1F + [H][H] (hydrogen) → OCc1cocc1F: hydrogenation of the C=O bond, -0.684, -0.319
O=Cc1cocc1O + C#N (hydrogen cyanide) → N#CC(O)c1cocc1O: addition of hydrogen cyanide to the carbonyl group, -0.268, 0.187
O=Cc1cocc1O + CO (methanol) → COC(O)c1cocc1O: addition of methanol to the carbonyl group, -0.311, 0.228
O=[N+]([O-])c1ccoc1 + O[N+](=O)[O-] (nitric acid) → O=[N+]([O-])c1coc([N+](=O)[O-])c1 + O (water): nitration of the aromatic ring with nitric acid, -0.934, -0.883
O=[N+]([O-])c1ccoc1 + O[N+](=O)[O-] (nitric acid) → O=[N+]([O-])c1cocc1[N+](=O)[O-] + O (water): nitration of the aromatic ring with nitric acid, -0.725, -0.653
O=[N+]([O-])c1cocc1-c1ccccc1 + ClCl (chlorine) → O=[N+]([O-])c1cocc1-c1ccc(Cl)cc1 + Cl (hydrogen chloride): chlorination of the aromatic ring, -1.265, -1.242
O=[N+]([O-])c1cocc1-c1ccccc1 + 3 [H][H] (hydrogen) → Nc1cocc1-c1ccccc1 + 2 O (water): reduction of the nitro group with hydrogen, -4.831, -4.697
O=[N+]([O-])c1cocc1Cc1ccccc1 + ClCl (chlorine) → O=[N+]([O-])c1coc(Cl)c1Cc1ccccc1 + Cl (hydrogen chloride): chlorination of the aromatic ring, -1.122, -1.085
O=[N+]([O-])c1cocc1Cc1ccccc1 + 3 [H][H] (hydrogen) → Nc1cocc1Cc1ccccc1 + 2 O (water): reduction of the nitro group with hydrogen, -4.727, -4.592